# Geometry and vibrations, calculated (isolated molecules, Å, at the energy minimum)

## Nc1cnnc(OC(F)(F)F)c1, C5H4F3N3O

Vibrational wavenumbers, cm⁻¹: 31, 86, 136, 194, 234, 267, 350, 367, 412, 430, 457, 486, 540, 542, 621, 656, 668, 721, 745, 801, 866, 901, 906, 1019, 1026, 1088, 1155, 1215, 1246, 1263, 1264, 1283, 1386, 1448, 1486, 1611, 1646, 1676, 3176, 3213, 3592, 3704
Zero-point energy: 268.7 kJ/mol
Entropy at 298.15 K (vibrations below 60 cm^-1 counted as 60): 411.2 J/(mol K)
Rotational constants (GHz): 2.460, 0.531, 0.473

16
Nc1cnnc(OC(F)(F)F)c1
N 1.795 0.257 -0.792
F 1.346 -1.227 2.925
H -0.937 0.417 -3.564
C 0.932 0.237 -1.785
F -0.282 -0.429 4.070
C 0.081 -0.066 0.659
N 1.367 0.102 0.470
H -2.265 0.173 -2.557
H 1.357 0.365 -2.772
O -0.393 -0.227 1.938
C -0.902 -0.097 -0.326
F 1.118 0.903 3.139
C -0.460 0.064 -1.622
N -1.287 0.009 -2.715
H -1.939 -0.241 -0.064
C 0.469 -0.240 2.995

## Nc1cnnc2cc(B(O)OCO)ccc12, C9H10BN3O3

Vibrational wavenumbers, cm⁻¹: 41, 47, 80, 97, 136, 151, 213, 226, 237, 252, 307, 337, 373, 400, 429, 469, 485, 508, 517, 543, 594, 613, 622, 647, 690, 715, 724, 733, 800, 838, 871, 891, 928, 948, 988, 995, 1050, 1058, 1064, 1110, 1119, 1150, 1162, 1194, 1205, 1279, 1285, 1295, 1358, 1362, 1374, 1401, 1420, 1426, 1477, 1488, 1542, 1547, 1580, 1621, 1665, 1673, 3070, 3130, 3176, 3178, 3199, 3201, 3580, 3686, 3790, 3830
Zero-point energy: 521.5 kJ/mol
Entropy at 298.15 K (vibrations below 60 cm^-1 counted as 60): 491.9 J/(mol K)
Rotational constants (GHz): 1.467, 0.246, 0.213

26
Nc1cnnc2cc(B(O)OCO)ccc12
H -0.990 -0.899 1.450
C 0.727 3.270 0.944
H -0.084 -4.760 -0.331
O -1.019 -2.942 -0.123
H 0.326 4.481 2.671
C 0.938 1.545 -0.865
N -0.683 1.408 2.477
H 2.066 3.930 -0.436
C 0.505 1.979 0.413
O 0.214 -2.505 -2.143
N -0.480 2.612 2.933
H 1.453 2.228 -1.528
H 1.698 5.036 0.765
H 1.009 -0.062 -2.255
B -0.285 -2.114 -0.940
O -1.565 -4.622 -1.660
C -0.449 -0.236 0.788
N 1.380 4.250 0.225
C -0.204 1.083 1.241
C -1.080 -4.322 -0.375
H -1.715 -4.750 0.398
C 0.682 0.265 -1.278
C 0.205 3.515 2.200
H -0.139 -3.356 -2.423
C -0.017 -0.658 -0.449
H -2.492 -4.375 -1.700

## Nc1cnncc1CN[C@@H]1CCCc2ccccc21, C15H18N4

Vibrational wavenumbers, cm⁻¹: 21, 35, 46, 83, 104, 145, 165, 205, 220, 259, 281, 293, 333, 375, 383, 411, 438, 448, 482, 486, 527, 543, 566, 592, 593, 657, 662, 680, 736, 751, 772, 789, 807, 827, 834, 862, 888, 897, 906, 919, 946, 956, 967, 980, 998, 1001, 1036, 1053, 1063, 1098, 1118, 1121, 1131, 1141, 1174, 1181, 1196, 1212, 1223, 1230, 1251, 1252, 1268, 1304, 1309, 1327, 1335, 1350, 1364, 1377, 1382, 1388, 1402, 1420, 1479, 1483, 1488, 1495, 1498, 1504, 1509, 1531, 1608, 1629, 1633, 1653, 1660, 2952, 2978, 3016, 3033, 3041, 3047, 3075, 3085, 3093, 3155, 3162, 3167, 3168, 3190, 3206, 3492, 3509, 3652
Zero-point energy: 824.0 kJ/mol
Entropy at 298.15 K (vibrations below 60 cm^-1 counted as 60): 526.4 J/(mol K)
Rotational constants (GHz): 0.762, 0.195, 0.176

37
Nc1cnncc1CN[C@@H]1CCCc2ccccc21
C -2.224 0.793 1.923
N -0.319 0.384 0.448
C 0.120 0.282 -2.610
H 3.337 -2.317 -2.528
C 3.140 -1.786 -1.605
H -4.999 -1.100 1.714
C 0.822 0.946 -0.294
H -1.504 2.091 0.408
N -4.317 -0.220 3.421
C 1.427 -0.451 -2.871
H 4.159 -1.653 1.620
C 3.855 -2.105 -0.462
H 1.138 2.098 -2.076
H 0.027 -0.287 1.123
H 4.607 -2.881 -0.492
H -1.682 1.618 3.829
H 2.435 0.111 1.661
H -2.196 -0.289 -0.417
C 3.602 -1.421 0.724
C 0.365 1.445 -1.661
C -3.179 -0.006 1.303
C 2.158 -0.791 -1.596
H 1.243 1.791 0.269
H -0.470 2.004 1.833
N -3.138 -0.265 -0.047
H -0.307 0.635 -3.548
H -0.601 -0.405 -2.162
H 1.256 -1.364 -3.443
C -4.212 -0.478 2.127
N -3.395 0.533 4.024
C -2.396 1.010 3.286
H -3.728 -1.016 -0.362
H 2.075 0.183 -3.485
C 2.631 -0.432 0.743
H -0.535 2.051 -1.546
C -1.093 1.406 1.155
C 1.899 -0.111 -0.404

## Nc1cnncc1NC(=O)N[C@@H]1Cc2onnc2[C@H]1B(O)O, C10H12BN7O4

Vibrational wavenumbers, cm⁻¹: 23, 35, 51, 62, 88, 99, 116, 124, 154, 171, 196, 231, 238, 261, 282, 295, 307, 312, 372, 408, 411, 413, 450, 456, 471, 477, 486, 529, 538, 544, 581, 595, 632, 641, 670, 680, 682, 745, 758, 769, 796, 815, 833, 857, 896, 908, 932, 942, 963, 973, 1006, 1026, 1036, 1043, 1084, 1110, 1140, 1168, 1179, 1216, 1229, 1239, 1255, 1283, 1291, 1316, 1325, 1337, 1348, 1381, 1394, 1397, 1428, 1441, 1462, 1486, 1492, 1513, 1570, 1604, 1632, 1642, 1671, 1744, 3026, 3032, 3098, 3122, 3161, 3164, 3522, 3600, 3626, 3648, 3867, 3884
Zero-point energy: 661.0 kJ/mol
Entropy at 298.15 K (vibrations below 60 cm^-1 counted as 60): 595.2 J/(mol K)
Rotational constants (GHz): 0.782, 0.136, 0.124

34
Nc1cnncc1NC(=O)N[C@@H]1Cc2onnc2[C@H]1B(O)O
H -0.883 2.434 -2.663
O 0.042 1.049 0.528
H 4.062 2.454 -0.581
O -2.534 0.037 1.989
N 1.136 -0.940 0.671
C -0.010 -1.523 1.343
H 0.490 4.254 -3.183
C 1.001 0.351 0.228
C 2.043 2.058 -1.191
H -0.220 -0.913 2.220
C -1.903 -2.829 0.977
C 3.215 2.811 -1.155
C 1.258 3.793 -2.572
B -2.213 -0.260 0.698
O -2.686 0.403 -0.401
C 0.305 -2.967 1.825
H 1.655 -1.560 0.069
N 2.403 4.452 -2.518
C -1.323 -1.548 0.472
N -0.199 1.905 -2.148
N 2.020 0.792 -0.577
H -3.044 0.836 2.122
N -3.081 -3.526 0.910
H -1.057 -1.639 -0.585
H 0.715 -2.981 2.831
H -3.265 1.140 -0.201
O -1.592 -4.701 2.096
N -3.002 -4.607 1.519
H -0.593 1.444 -1.339
C -1.046 -3.577 1.701
H 1.014 -3.473 1.163
C 0.986 2.567 -1.939
N 3.409 3.957 -1.792
H 2.899 0.307 -0.517

## Nc1cnncn1, C3H4N4

Vibrational wavenumbers, cm⁻¹: 182, 336, 375, 382, 470, 562, 577, 683, 798, 893, 902, 991, 999, 1048, 1068, 1209, 1295, 1354, 1411, 1486, 1589, 1608, 1658, 3176, 3202, 3602, 3731
Zero-point energy: 212.9 kJ/mol
Entropy at 298.15 K (vibrations below 60 cm^-1 counted as 60): 313.5 J/(mol K)
Rotational constants (GHz): 6.288, 2.826, 1.951

11
Nc1cnncn1
H -1.890 -0.476 -0.922
C 0.511 0.554 1.643
N 0.709 -0.574 -1.657
H 1.182 0.868 2.431
C -1.164 -0.174 -0.178
N -1.636 0.185 0.993
N 1.077 0.209 0.479
C 0.222 -0.167 -0.457
N -0.774 0.566 1.953
H 0.089 -0.621 -2.443
H 1.674 -0.370 -1.843